Bonds broken and formed (calculated, isolated molecules, 298.15 K, bond dissociation enthalpies in kJ/mol, ±2 kJ/mol)

NC(=O)C1CCN(C=O)CC1 + hydrogen chloride (Cl) → NC(=O)C1CCN(Cl)CC1 + formaldehyde (C=O)
Broken: N-C in NC(=O)C1CCN(C=O)CC1 397.5, Cl-H in hydrogen chloride (Cl) 431.1
Formed: N-Cl in NC(=O)C1CCN(Cl)CC1 249.0, C-H in formaldehyde (C=O) 368.5
ΔH = 828.6 - 617.5 = 211.1 kJ/mol